Effects of one substituent (computed, gas phase, 298.15 K, ±0.5 kcal/mol)

Bond dissociation enthalpy

| substituent | molecule | product | bond dissociation enthalpy (kcal/mol) |
| --- | --- | --- | --- |
| phosphono | O=CCCCCP(=O)(O)O | O=CC[CH]CCP(=O)(O)O + [H] | 95.3 |
| hydroxymethyl | O=CCCCCCO | O=CC[CH]CCCO + [H] | 96.4 |
| acetamido | CC(=O)NCCCCC=O | CC(=O)NCC[CH]CC=O + [H] | 97.5 |
| formyl | O=CCCCCC=O | O=CC[CH]CCC=O + [H] | 97.9 |
| aminomethyl | NCCCCCC=O | NCCC[CH]CC=O + [H] | 98.4 |
| ethyl | CCCCCCC=O | CCCC[CH]CC=O + [H] | 98.8 |
| vinyl | C=CCCCCC=O | C=CCC[CH]CC=O + [H] | 98.9 |
| methylsulfonyl | CS(=O)(=O)CCCCC=O | CS(=O)(=O)CC[CH]CC=O + [H] | 98.9 |
| methylsulfonyloxy | CS(=O)(=O)OCCCCC=O | CS(=O)(=O)OCC[CH]CC=O + [H] | 99.0 |
| mercapto | O=CCCCCS | O=CC[CH]CCS + [H] | 99.2 |
| methyl | CCCCCC=O | CCC[CH]CC=O + [H] | 99.2 |
| peroxycarboxy | O=CCCCCC(=O)OO | O=CC[CH]CCC(=O)OO + [H] | 99.3 |
| trifluoromethyl | O=CCCCCC(F)(F)F | O=CC[CH]CCC(F)(F)F + [H] | 99.4 |
| nitro | O=CCCCC[N+](=O)[O-] | O=CC[CH]CC[N+](=O)[O-] + [H] | 99.5 |
| tert-butyl | CC(C)(C)CCCCC=O | CC(C)(C)CC[CH]CC=O + [H] | 99.6 |
| nitrosooxy | O=CCCCCON=O | O=CC[CH]CCON=O + [H] | 99.6 |
| chloro | O=CCCCCCl | O=CC[CH]CCCl + [H] | 99.8 |
| ethynyl | C#CCCCCC=O | C#CCC[CH]CC=O + [H] | 99.8 |
| azidocarbonyl | [N-]=[N+]=NC(=O)CCCCC=O | [N-]=[N+]=NC(=O)CC[CH]CC=O + [H] | 99.9 |
| bromo | O=CCCCCBr | O=CC[CH]CCBr + [H] | 100.3 |

| substituent | molecule | product | bond dissociation enthalpy (kcal/mol) |
| --- | --- | --- | --- |
| trifluoromethyl | Oc1cccc(NCC(F)(F)F)c1 | Oc1cccc([N]CC(F)(F)F)c1 + [H] | 87.8 |
| ethyl | CCCNc1cccc(O)c1 | CCC[N]c1cccc(O)c1 + [H] | 88.1 |
| isopropyl | CC(C)CNc1cccc(O)c1 | CC(C)C[N]c1cccc(O)c1 + [H] | 88.1 |
| H | CNc1cccc(O)c1 | C[N]c1cccc(O)c1 + [H] | 88.5 |
| methylthio | CSCNc1cccc(O)c1 | CSC[N]c1cccc(O)c1 + [H] | 88.6 |
| methyl | CCNc1cccc(O)c1 | CC[N]c1cccc(O)c1 + [H] | 88.6 |
| methylsulfonyl | CS(=O)(=O)CNc1cccc(O)c1 | CS(=O)(=O)C[N]c1cccc(O)c1 + [H] | 88.6 |
| cyclopropyl | Oc1cccc(NCC2CC2)c1 | Oc1cccc([N]CC2CC2)c1 + [H] | 89.0 |
| dimethylamino | CN(C)CNc1cccc(O)c1 | CN(C)C[N]c1cccc(O)c1 + [H] | 89.1 |
| ethynyl | C#CCNc1cccc(O)c1 | C#CC[N]c1cccc(O)c1 + [H] | 89.1 |
| acetamido | CC(=O)NCNc1cccc(O)c1 | CC(=O)NC[N]c1cccc(O)c1 + [H] | 89.4 |
| benzyl | Oc1cccc(NCCc2ccccc2)c1 | Oc1cccc([N]CCc2ccccc2)c1 + [H] | 89.8 |
| formyl | O=CCNc1cccc(O)c1 | O=CC[N]c1cccc(O)c1 + [H] | 90.0 |
| mercapto | Oc1cccc(NCS)c1 | Oc1cccc([N]CS)c1 + [H] | 90.3 |
| acetyl | CC(=O)CNc1cccc(O)c1 | CC(=O)C[N]c1cccc(O)c1 + [H] | 90.5 |
| methoxy | COCNc1cccc(O)c1 | COC[N]c1cccc(O)c1 + [H] | 90.5 |
| chloro | Oc1cccc(NCCl)c1 | Oc1cccc([N]CCl)c1 + [H] | 91.9 |
| methoxycarbonyl | COC(=O)CNc1cccc(O)c1 | COC(=O)C[N]c1cccc(O)c1 + [H] | 92.1 |
| acetoxy | CC(=O)OCNc1cccc(O)c1 | CC(=O)OC[N]c1cccc(O)c1 + [H] | 92.8 |
| nitro | O=[N+]([O-])CNc1cccc(O)c1 | O=[N+]([O-])C[N]c1cccc(O)c1 + [H] | 92.9 |

Deprotonation enthalpy

| substituent | molecule | product | deprotonation enthalpy (kcal/mol) |
| --- | --- | --- | --- |
| carboxy | NCS(=O)(=O)NCC(=O)O | NCS(=O)(=O)[N-]CC(=O)O | 326.2 |
| methylsulfonyl | CS(=O)(=O)CNS(=O)(=O)CN | CS(=O)(=O)C[N-]S(=O)(=O)CN | 327.6 |
| cyano | N#CCNS(=O)(=O)CN | N#CC[N-]S(=O)(=O)CN | 330.3 |
| hydroxymethyl | NCS(=O)(=O)NCCO | NCS(=O)(=O)[N-]CCO | 337.8 |
| acetamido | CC(=O)NCNS(=O)(=O)CN | CC(=O)NC[N-]S(=O)(=O)CN | 338.0 |
| hydroxy | NCS(=O)(=O)NCO | NCS(=O)(=O)[N-]CO | 339.1 |
| methoxy | COCNS(=O)(=O)CN | COC[N-]S(=O)(=O)CN | 339.2 |
| methoxycarbonyl | COC(=O)CNS(=O)(=O)CN | COC(=O)C[N-]S(=O)(=O)CN | 339.4 |
| ethynyl | C#CCNS(=O)(=O)CN | C#CC[N-]S(=O)(=O)CN | 339.5 |
| aminomethyl | NCCNS(=O)(=O)CN | NCC[N-]S(=O)(=O)CN | 341.1 |
| vinyl | C=CCNS(=O)(=O)CN | C=CC[N-]S(=O)(=O)CN | 341.6 |
| acetyl | CC(=O)CNS(=O)(=O)CN | CC(=O)C[N-]S(=O)(=O)CN | 341.8 |
| amino | NCNS(=O)(=O)CN | NC[N-]S(=O)(=O)CN | 341.9 |
| tert-butyl | CC(C)(C)CNS(=O)(=O)CN | CC(C)(C)C[N-]S(=O)(=O)CN | 341.9 |
| dimethylamino | CN(C)CNS(=O)(=O)CN | CN(C)C[N-]S(=O)(=O)CN | 341.9 |
| phenyl | NCS(=O)(=O)NCc1ccccc1 | NCS(=O)(=O)[N-]Cc1ccccc1 | 342.1 |
| benzyl | NCS(=O)(=O)NCCc1ccccc1 | NCS(=O)(=O)[N-]CCc1ccccc1 | 342.2 |
| isopropyl | CC(C)CNS(=O)(=O)CN | CC(C)C[N-]S(=O)(=O)CN | 343.2 |
| ethyl | CCCNS(=O)(=O)CN | CCC[N-]S(=O)(=O)CN | 343.3 |
| methyl | CCNS(=O)(=O)CN | CC[N-]S(=O)(=O)CN | 344.4 |